## Conformers (calculated, isolated molecules, atoms numbered as in the SMILES, hydrogens last, ±0.1 kcal/mol)

### CO/C(CC(F)(F)F)=N\CC(N)=O

conformer: shape, ΔE (kcal/mol)
- 1: C1-O2-C3-C4 13°; O2-C3-C4-C5 87°; C3-C4-C5-F6 -59°; C3-N9-C10-C11 180°; N9-C10-C11-N12 4°, 0.00
- 2: C1-O2-C3-C4 0°; O2-C3-C4-C5 -179°; C3-C4-C5-F6 179°; C3-N9-C10-C11 180°; N9-C10-C11-N12 0°, 0.53

### FC(F)(F)c1ccc([C@@H]2O[C@H]2[C@@H]2CO2)cc1

- 1: F1-C2-C5-C6 -75°; C7-C8-C9-O10 17°; O10-C11-C12-C13 -114°, 0.00
- 2: F1-C2-C5-C6 145°; C7-C8-C9-O10 -164°; O10-C11-C12-C13 -113°, 0.00

### CN(C)c1cccc(/C=C\N)c1

- 1: C1-N2-C4-C5 -17°; C7-C8-C9-C10 -146°; C9-C10-N11-H24 153°, 0.00
- 2: C1-N2-C4-C5 19°; C7-C8-C9-C10 -146°; C9-C10-N11-H24 153°, 0.03
- 3: C1-N2-C4-C5 -163°; C7-C8-C9-C10 -33°; C9-C10-N11-H24 -22°, 0.13
- 4: C1-N2-C4-C5 -165°; C7-C8-C9-C10 34°; C9-C10-N11-H24 153°, 0.18

### COC(CCCO)OC

- 1: C1-O2-C3-C4 175°; O2-C3-C4-C5 -79°; C3-C4-C5-C6 75°; C4-C5-C6-O7 -73°; C5-C6-O7-H20 62°; hydrogen bond O7-H···O2 1.87 Å, 0.00
- 2: C1-O2-C3-C4 -59°; O2-C3-C4-C5 -54°; C3-C4-C5-C6 179°; C4-C5-C6-O7 -63°; C5-C6-O7-H20 178°, 0.13
- 3: C1-O2-C3-C4 -171°; O2-C3-C4-C5 -52°; C3-C4-C5-C6 -74°; C4-C5-C6-O7 80°; C5-C6-O7-H20 -55°; hydrogen bond O7-H···O8 1.86 Å, 0.28
- 4: C1-O2-C3-C4 -171°; O2-C3-C4-C5 -178°; C3-C4-C5-C6 -177°; C4-C5-C6-O7 64°; C5-C6-O7-H20 -179°, 0.33

### FC(F)(F)O[C@@]1(C(F)(F)C(F)(F)F)CS1

- 1: F1-C2-O5-C6 79°; C2-O5-C6-C7 119°; O5-C6-C7-F8 171°; C6-C7-C10-F11 -56°, 0.00
- 2: F1-C2-O5-C6 98°; C2-O5-C6-C7 -77°; O5-C6-C7-F8 179°; C6-C7-C10-F11 -57°, 1.36
- 3: F1-C2-O5-C6 -33°; C2-O5-C6-C7 104°; O5-C6-C7-F8 73°; C6-C7-C10-F11 -173°, 1.45
- 4: F1-C2-O5-C6 -80°; C2-O5-C6-C7 70°; O5-C6-C7-F8 35°; C6-C7-C10-F11 -64°, 2.64
- 5: F1-C2-O5-C6 -39°; C2-O5-C6-C7 -81°; O5-C6-C7-F8 -18°; C6-C7-C10-F11 -169°, 5.51

### CC(=O)NC/C=C\CCO

- 1: C1-C2-N4-C5 179°; C2-N4-C5-C6 -66°; N4-C5-C6-C7 140°; C6-C7-C8-C9 -91°; C7-C8-C9-O10 75°; hydrogen bond O10-H···O3 1.88 Å, 0.00
- 2: C1-C2-N4-C5 178°; C2-N4-C5-C6 114°; N4-C5-C6-C7 -58°; C6-C7-C8-C9 -87°; C7-C8-C9-O10 65°; hydrogen bond O10-H···O3 1.93 Å, 1.49
- 3: C1-C2-N4-C5 -178°; C2-N4-C5-C6 -157°; N4-C5-C6-C7 -75°; C6-C7-C8-C9 111°; C7-C8-C9-O10 -67°; hydrogen bond N4-H···O10 2.05 Å, 1.74
- 4: C1-C2-N4-C5 -174°; C2-N4-C5-C6 81°; N4-C5-C6-C7 122°; C6-C7-C8-C9 98°; C7-C8-C9-O10 -63°, 2.97
- 5: C1-C2-N4-C5 174°; C2-N4-C5-C6 -82°; N4-C5-C6-C7 109°; C6-C7-C8-C9 -118°; C7-C8-C9-O10 -62°, 3.15